**Calculated bonds broken and formed (gas phase, 298.15 K, bond dissociation enthalpies in kJ/mol, from a machine-learned potential, ±2 kJ/mol)**

CC(=O)ON1CCC(Cl)CC1 + O → CC(=O)OO + ClC1CCNCC1: ΔH 131 kJ/mol
  broken: O-N in CC(=O)ON1CCC(Cl)CC1 227, O-H in O 496
  formed: O-O in CC(=O)OO 192, N-H in ClC1CCNCC1 400